Computed deprotonation enthalpies (isolated molecules, 298.15 K, ±0.02 eV)

NCc1cccc(C=CCCl)c1:

ion formed              atom  deprotonation enthalpy (eV)
[NH-]Cc1cccc(C=CCCl)c1  N     16.758

C=CC(=O)COC:

ion formed       atom  deprotonation enthalpy (eV)
C=CC(=O)[CH-]OC  C     15.538

C#CN1CCC(C2CC2)CC1:

ion formed             atom  deprotonation enthalpy (eV)
[C-]#CN1CCC(C2CC2)CC1  C     16.555